Reaction thermochemistry, calculated (isolated molecules, 298.15 K, from a machine-learned potential, ±3 kJ/mol)

{"reaction": "CC(C)(C)CC(=O)C(=O)COc1ccccc1 + NO ⇌ CC(C)(C)CC(=O)C(COc1ccccc1)=NO + O", "type": "oxime formation", "reaction_enthalpy_kj_per_mol": -62, "delta_g_kj_per_mol": -53}
{"reaction": "CC(C)(C)CC(=O)C(=O)COc1ccccc1 + O[N+](=O)[O-] ⇌ CC(C)(C)CC(=O)C(=O)COc1ccc([N+](=O)[O-])cc1 + O", "type": "nitration of the aromatic ring with nitric acid", "reaction_enthalpy_kj_per_mol": -129, "delta_g_kj_per_mol": -123}
{"reaction": "CC(C)(C)CC(=O)C(=O)COc1ccccc1 + CN ⇌ CN=C(CC(C)(C)C)C(=O)COc1ccccc1 + O", "type": "imine formation with methylamine", "reaction_enthalpy_kj_per_mol": -22, "delta_g_kj_per_mol": -14}
{"reaction": "CC(C)(C)CC(=O)C(=O)COc1ccccc1 + C ⇌ CC(C)(C)CC(=O)C=O + CCOc1ccccc1", "type": "exchange of groups with methane", "reaction_enthalpy_kj_per_mol": 26, "delta_g_kj_per_mol": 11}
{"reaction": "CC(C)(C)CC(=O)C(=O)COc1ccccc1 + [H][H] ⇌ CC(C)(C)CC(O)C(=O)COc1ccccc1", "type": "hydrogenation of the C=O bond", "reaction_enthalpy_kj_per_mol": -78, "delta_g_kj_per_mol": -41}
{"reaction": "CC(C)(C)CC(=O)C(=O)COc1ccccc1 + CN ⇌ CN=C(COc1ccccc1)C(=O)CC(C)(C)C + O", "type": "imine formation with methylamine", "reaction_enthalpy_kj_per_mol": -23, "delta_g_kj_per_mol": -15}
{"reaction": "CC(C)(C)CC(=O)C(=O)COc1ccccc1 + ClCl ⇌ CC(C)(CCl)CC(=O)C(=O)COc1ccccc1 + Cl", "type": "chlorination of a saturated carbon", "reaction_enthalpy_kj_per_mol": -120, "delta_g_kj_per_mol": -117}
{"reaction": "CC(C)(C)CC(=O)C(=O)COc1ccccc1 + O ⇌ CC(C)(C)CC(=O)C(O)(O)COc1ccccc1", "type": "hydration of the carbonyl group", "reaction_enthalpy_kj_per_mol": -49, "delta_g_kj_per_mol": 0}
{"reaction": "CC(C)(C)CC(=O)C(=O)Cc1ccc(Cl)cc1 + ClCl ⇌ CC(C)(CCl)CC(=O)C(=O)Cc1ccc(Cl)cc1 + Cl", "type": "chlorination of a saturated carbon", "reaction_enthalpy_kj_per_mol": -116, "delta_g_kj_per_mol": -113}
{"reaction": "CC(C)(C)CC(=O)C(=O)Cc1ccc(Cl)cc1 + O ⇌ CC(C)(C)CC(O)(O)C(=O)Cc1ccc(Cl)cc1", "type": "hydration of the carbonyl group", "reaction_enthalpy_kj_per_mol": -16, "delta_g_kj_per_mol": 34}
{"reaction": "CC(C)(C)CC(=O)C(=O)Cc1ccc(Cl)cc1 + C#N ⇌ CC(C)(C)CC(=O)C(O)(C#N)Cc1ccc(Cl)cc1", "type": "addition of hydrogen cyanide to the carbonyl group", "reaction_enthalpy_kj_per_mol": -54, "delta_g_kj_per_mol": -5}
{"reaction": "CC(C)(C)CC(=O)C(=O)Cc1ccc(Cl)cc1 + NO ⇌ CC(C)(C)CC(=O)C(Cc1ccc(Cl)cc1)=NO + O", "type": "oxime formation", "reaction_enthalpy_kj_per_mol": -61, "delta_g_kj_per_mol": -53}
{"reaction": "CC(C)(C)CC(=O)C(=O)Cc1ccc(Cl)cc1 + ClCl ⇌ CC(C)(C)CC(=O)C(=O)Cc1ccc(Cl)cc1Cl + Cl", "type": "chlorination of the aromatic ring", "reaction_enthalpy_kj_per_mol": -117, "delta_g_kj_per_mol": -114}
{"reaction": "CC(C)(C)CC(=O)C(=O)Cc1ccc(Cl)cc1 + [H][H] ⇌ CC(C)(C)CC(=O)C(O)Cc1ccc(Cl)cc1", "type": "hydrogenation of the C=O bond", "reaction_enthalpy_kj_per_mol": -77, "delta_g_kj_per_mol": -39}
{"reaction": "CC(C)(C)CC(=O)C(=O)Cc1ccc(Cl)cc1 + CN ⇌ CN=C(Cc1ccc(Cl)cc1)C(=O)CC(C)(C)C + O", "type": "imine formation with methylamine", "reaction_enthalpy_kj_per_mol": -12, "delta_g_kj_per_mol": -7}
{"reaction": "CC(C)(C)CC(=O)C(=O)Cc1ccc(Cl)cc1 + CO ⇌ COC(O)(Cc1ccc(Cl)cc1)C(=O)CC(C)(C)C", "type": "addition of methanol to the carbonyl group", "reaction_enthalpy_kj_per_mol": -43, "delta_g_kj_per_mol": 13}
{"reaction": "CC(C)CC(=O)C(=O)CS + [H][H] ⇌ CC(C)CC(=O)C(O)CS", "type": "hydrogenation of the C=O bond", "reaction_enthalpy_kj_per_mol": -89, "delta_g_kj_per_mol": -49}
{"reaction": "CC(C)CC(=O)C(=O)CS + C#N ⇌ CC(C)CC(O)(C#N)C(=O)CS", "type": "addition of hydrogen cyanide to the carbonyl group", "reaction_enthalpy_kj_per_mol": -47, "delta_g_kj_per_mol": 1}
{"reaction": "CC(C)CC(=O)C(=O)CS + C ⇌ CC(=O)C(=O)CS + CC(C)C", "type": "exchange of groups with methane", "reaction_enthalpy_kj_per_mol": 11, "delta_g_kj_per_mol": 2}
{"reaction": "CC(C)CC(=O)C(=O)CS + O ⇌ CC(C)CC(O)(O)C(=O)CS", "type": "hydration of the carbonyl group", "reaction_enthalpy_kj_per_mol": -26, "delta_g_kj_per_mol": 23}
{"reaction": "CC(C)CC(=O)C(=O)CS + [H][H] ⇌ CC(C)CC(O)C(=O)CS", "type": "hydrogenation of the C=O bond", "reaction_enthalpy_kj_per_mol": -72, "delta_g_kj_per_mol": -33}
{"reaction": "CC(C)CC(=O)C(=O)CS + O ⇌ CC(C)CC(=O)C(O)(O)CS", "type": "hydration of the carbonyl group", "reaction_enthalpy_kj_per_mol": -44, "delta_g_kj_per_mol": 5}
{"reaction": "CC(C)CC(=O)C(=O)CS + NO ⇌ CC(C)CC(=NO)C(=O)CS + O", "type": "oxime formation", "reaction_enthalpy_kj_per_mol": -60, "delta_g_kj_per_mol": -52}
{"reaction": "CC(C)CC(=O)C(=O)CS + C#N ⇌ CC(C)CC(=O)C(O)(C#N)CS", "type": "addition of hydrogen cyanide to the carbonyl group", "reaction_enthalpy_kj_per_mol": -56, "delta_g_kj_per_mol": -7}
{"reaction": "CCC(=O)C(=O)CCC(=O)O + ClCl ⇌ CCC(=O)C(=O)C(Cl)CC(=O)O + Cl", "type": "chlorination of a saturated carbon", "reaction_enthalpy_kj_per_mol": -108, "delta_g_kj_per_mol": -106}
{"reaction": "CCC(=O)C(=O)CCC(=O)O + CO ⇌ CCC(=O)C(O)(CCC(=O)O)OC", "type": "addition of methanol to the carbonyl group", "reaction_enthalpy_kj_per_mol": -53, "delta_g_kj_per_mol": 6}
{"reaction": "CCC(=O)C(=O)CCC(=O)O + CO ⇌ CCC(=O)C(=O)CCC(=O)OC + O", "type": "esterification with methanol", "reaction_enthalpy_kj_per_mol": -18, "delta_g_kj_per_mol": -11}
{"reaction": "CCC(=O)C(=O)CCC(=O)O + C ⇌ CC + CC(=O)C(=O)CCC(=O)O", "type": "exchange of groups with methane", "reaction_enthalpy_kj_per_mol": 12, "delta_g_kj_per_mol": 8}
{"reaction": "CCC(=O)C(=O)CCC(=O)O + C ⇌ CCC(C)=O + O=CCCC(=O)O", "type": "exchange of groups with methane", "reaction_enthalpy_kj_per_mol": 21, "delta_g_kj_per_mol": 9}
{"reaction": "CCC(=O)C(=O)CCC(=O)O + ClCl ⇌ CCC(=O)C(=O)CC(Cl)C(=O)O + Cl", "type": "chlorination of a saturated carbon", "reaction_enthalpy_kj_per_mol": -103, "delta_g_kj_per_mol": -101}
{"reaction": "CCC(=O)C(=O)CCC(=O)O + CN ⇌ CCC(=O)C(CCC(=O)O)=NC + O", "type": "imine formation with methylamine", "reaction_enthalpy_kj_per_mol": -5, "delta_g_kj_per_mol": -1}
{"reaction": "CCC(=O)C(=O)CCC(=O)O + O ⇌ CCC(=O)C(O)(O)CCC(=O)O", "type": "hydration of the carbonyl group", "reaction_enthalpy_kj_per_mol": -34, "delta_g_kj_per_mol": 17}
{"reaction": "CCC(=O)C(=O)CCC(C)=O + NO ⇌ CCC(=NO)C(=O)CCC(C)=O + O", "type": "oxime formation", "reaction_enthalpy_kj_per_mol": -58, "delta_g_kj_per_mol": -50}
{"reaction": "CCC(=O)C(=O)CCC(C)=O + C#N ⇌ CCC(=O)C(=O)CCC(C)(O)C#N", "type": "addition of hydrogen cyanide to the carbonyl group", "reaction_enthalpy_kj_per_mol": -37, "delta_g_kj_per_mol": 11}
{"reaction": "CCC(=O)C(=O)CCC(C)=O + O ⇌ CCC(=O)C(O)(O)CCC(C)=O", "type": "hydration of the carbonyl group", "reaction_enthalpy_kj_per_mol": -36, "delta_g_kj_per_mol": 15}
{"reaction": "CCC(=O)C(=O)CCC(C)=O + CN ⇌ CCC(=NC)C(=O)CCC(C)=O + O", "type": "imine formation with methylamine", "reaction_enthalpy_kj_per_mol": -14, "delta_g_kj_per_mol": -8}
{"reaction": "CCC(=O)C(=O)CCC(C)=O + [H][H] ⇌ CCC(=O)C(=O)CCC(C)O", "type": "hydrogenation of the C=O bond", "reaction_enthalpy_kj_per_mol": -54, "delta_g_kj_per_mol": -15}
{"reaction": "CCC(=O)C(=O)CCC(C)=O + [H][H] ⇌ CCC(=O)C(O)CCC(C)=O", "type": "hydrogenation of the C=O bond", "reaction_enthalpy_kj_per_mol": -75, "delta_g_kj_per_mol": -39}
{"reaction": "CCC(=O)C(=O)CCC(C)=O + C ⇌ CCC(=O)C=O + CCCC(C)=O", "type": "exchange of groups with methane", "reaction_enthalpy_kj_per_mol": 53, "delta_g_kj_per_mol": 41}
{"reaction": "CCC(=O)C(=O)CCC(C)=O + ClCl ⇌ CC(=O)CCC(=O)C(=O)C(C)Cl + Cl", "type": "chlorination of a saturated carbon", "reaction_enthalpy_kj_per_mol": -111, "delta_g_kj_per_mol": -106}
{"reaction": "CCC(=O)C(=O)CN(C)C + C ⇌ CCC + CN(C)CC(=O)C=O", "type": "exchange of groups with methane", "reaction_enthalpy_kj_per_mol": 48, "delta_g_kj_per_mol": 43}
{"reaction": "CCC(=O)C(=O)CN(C)C + C#N ⇌ CCC(O)(C#N)C(=O)CN(C)C", "type": "addition of hydrogen cyanide to the carbonyl group", "reaction_enthalpy_kj_per_mol": -65, "delta_g_kj_per_mol": -12}
{"reaction": "CCC(=O)C(=O)CN(C)C + ClCl ⇌ CCC(=O)C(=O)CN(C)CCl + Cl", "type": "chlorination of a saturated carbon", "reaction_enthalpy_kj_per_mol": -142, "delta_g_kj_per_mol": -139}
{"reaction": "CCC(=O)C(=O)CN(C)C + CN ⇌ CCC(=NC)C(=O)CN(C)C + O", "type": "imine formation with methylamine", "reaction_enthalpy_kj_per_mol": -14, "delta_g_kj_per_mol": -6}
{"reaction": "CCC(=O)C(=O)CN(C)C + C#N ⇌ CCC(=O)C(O)(C#N)CN(C)C", "type": "addition of hydrogen cyanide to the carbonyl group", "reaction_enthalpy_kj_per_mol": -67, "delta_g_kj_per_mol": -16}
{"reaction": "CCC(=O)C(=O)CN(C)C + NO ⇌ CCC(=NO)C(=O)CN(C)C + O", "type": "oxime formation", "reaction_enthalpy_kj_per_mol": -57, "delta_g_kj_per_mol": -48}
{"reaction": "CCC(=O)C(=O)CN(C)C + O ⇌ CCC(=O)C(O)(O)CN(C)C", "type": "hydration of the carbonyl group", "reaction_enthalpy_kj_per_mol": -44, "delta_g_kj_per_mol": 7}
{"reaction": "CCC(=O)C(=O)CN(C)C + NO ⇌ CCC(=O)C(CN(C)C)=NO + O", "type": "oxime formation", "reaction_enthalpy_kj_per_mol": -71, "delta_g_kj_per_mol": -60}